Enthalpies of isomers, calculated (gas phase, 298.15 K, ±0.015 eV):

**C6H11NO2**

isomer: ΔH relative to the lowest isomer listed (eV)
NC(=O)[C@H]1C[C@@H]1CCO: 0.938
NC[C@H]1C[C@@H]1CC(=O)O: 0.912
N[C@H]1CC[C@H](C(=O)O)C1: 0.000

**C10H12O2S**

C/C=C\c1cccc(S(C)(=O)=O)c1: 0.079
C/C=C/c1cccc(S(C)(=O)=O)c1: 0.000

**C11H17BrN3OP**

C[P@](CN(CN)CBr)c1ccccc1/C=N\O: 0.030
C[P@](CN(CN)CBr)c1ccccc1/C=N/O: 0.000

**C7H11N3**

C#CC[C@](N)(C#N)N(C)C: 1.060
C=C[C@H](CC#N)N/C=C\N: 0.000